# Computed bond dissociation enthalpy by substituent (isolated molecules, 298.15 K, ±0.6 kcal/mol)

| substituent | molecule | product | bond dissociation enthalpy (kcal/mol) |
| --- | --- | --- | --- |
| phenyl | CS(=O)(=O)OCCCc1ccccc1 | CS(=O)(=O)O[CH]CCc1ccccc1 + [H] | 98.1 |
| methoxy | COCCCOS(C)(=O)=O | COCC[CH]OS(C)(=O)=O + [H] | 98.9 |
| benzyl | CS(=O)(=O)OCCCCc1ccccc1 | CS(=O)(=O)O[CH]CCCc1ccccc1 + [H] | 99.0 |
| formyl | CS(=O)(=O)OCCCC=O | CS(=O)(=O)O[CH]CCC=O + [H] | 99.5 |
| acetamido | CC(=O)NCCCOS(C)(=O)=O | CC(=O)NCC[CH]OS(C)(=O)=O + [H] | 99.8 |
| methyl | CCCCOS(C)(=O)=O | CCC[CH]OS(C)(=O)=O + [H] | 99.8 |
| H | CCCOS(C)(=O)=O | CC[CH]OS(C)(=O)=O + [H] | 99.8 |
| hydroxy | CS(=O)(=O)OCCCO | CS(=O)(=O)O[CH]CCO + [H] | 100.1 |